# Bond dissociation enthalpy by substituent, calculated (gas phase, 298.15 K, ±2 kJ/mol)

substituent: molecule; product; bond dissociation enthalpy (kJ/mol)
- methylthio: CSc1cccc(OCCN)c1; CSc1c[c]ccc1 + NCC[O]; 423
- methyl: Cc1cccc(OCCN)c1; Cc1c[c]ccc1 + NCC[O]; 426
- aminomethyl: NCCOc1cccc(CN)c1; NCC[O] + NCc1c[c]ccc1; 426
- H: NCCOc1ccccc1; NCC[O] + [c]1ccccc1; 426
- amino: NCCOc1cccc(N)c1; NCC[O] + Nc1c[c]ccc1; 427
- methoxy: COc1cccc(OCCN)c1; COc1c[c]ccc1 + NCC[O]; 427
- mercapto: NCCOc1cccc(S)c1; NCC[O] + Sc1c[c]ccc1; 427
- hydroxymethyl: NCCOc1cccc(CO)c1; NCC[O] + OCc1c[c]ccc1; 428
- bromo: NCCOc1cccc(Br)c1; NCC[O] + Brc1c[c]ccc1; 428
- ethynyl: C#Cc1cccc(OCCN)c1; C#Cc1c[c]ccc1 + NCC[O]; 428
- hydroxy: NCCOc1cccc(O)c1; NCC[O] + Oc1c[c]ccc1; 428
- fluoro: NCCOc1cccc(F)c1; NCC[O] + Fc1c[c]ccc1; 428
- benzyl: NCCOc1cccc(Cc2ccccc2)c1; NCC[O] + [c]1cccc(Cc2ccccc2)c1; 428
- carboxy: NCCOc1cccc(C(=O)O)c1; NCC[O] + O=C(O)c1c[c]ccc1; 430
- acetyl: CC(=O)c1cccc(OCCN)c1; CC(=O)c1c[c]ccc1 + NCC[O]; 430
- acetamido: CC(=O)Nc1cccc(OCCN)c1; CC(=O)Nc1c[c]ccc1 + NCC[O]; 430
- carbamoyl: NCCOc1cccc(C(N)=O)c1; NCC[O] + NC(=O)c1c[c]ccc1; 431
- trifluoromethyl: NCCOc1cccc(C(F)(F)F)c1; NCC[O] + FC(F)(F)c1c[c]ccc1; 431
- methylsulfonyl: CS(=O)(=O)c1cccc(OCCN)c1; CS(=O)(=O)c1c[c]ccc1 + NCC[O]; 431
- nitro: NCCOc1cccc([N+](=O)[O-])c1; NCC[O] + O=[N+]([O-])c1c[c]ccc1; 432